Acidities, computed (isolated molecules, 298.15 K, machine-learned potential, ±0.6 kcal/mol)

**COC(=O)C1NCCC1CNc1nc(SC)oc1O**

ion formed                       atom  deprotonation enthalpy (kcal/mol)
COC(=O)C1NCCC1CNc1nc(SC)oc1[O-]  O     328.8
COC(=O)C1NCCC1C[N-]c1nc(SC)oc1O  N     361.6

**COC(=O)C1OCCS1**

ion formed         atom  deprotonation enthalpy (kcal/mol)
COC(=O)[C-]1OCCS1  C     368.9